Effects of one substituent (computed, isolated molecules, 298.15 K, from a machine-learned potential, ±2 kJ/mol)

Addition of hydrogen cyanide to the carbonyl group with C#N:

substituent: molecule; product; reaction enthalpy (kJ/mol)
- amino: NCC(=O)Cc1ccc(F)cc1; N#CC(O)(CN)Cc1ccc(F)cc1; -60.6
- acetoxy: CC(=O)OCC(=O)Cc1ccc(F)cc1; CC(=O)OCC(O)(C#N)Cc1ccc(F)cc1; -51.7
- cyanomethyl: N#CCCC(=O)Cc1ccc(F)cc1; N#CCCC(O)(C#N)Cc1ccc(F)cc1; -49.8
- isopropyl: CC(C)CC(=O)Cc1ccc(F)cc1; CC(C)CC(O)(C#N)Cc1ccc(F)cc1; -43.7
- silyl: O=C(C[SiH3])Cc1ccc(F)cc1; N#CC(O)(C[SiH3])Cc1ccc(F)cc1; -41.2

Bond dissociation enthalpy:

substituent: molecule; product; bond dissociation enthalpy (kJ/mol)
- 4-fluorophenyl: O=C(OCc1ccc(F)cc1)OCc1ccco1; O=C(O[CH]c1ccc(F)cc1)OCc1ccco1 + [H]; 364.3
- dimethylphosphino: CP(C)COC(=O)OCc1ccco1; CP(C)[CH]OC(=O)OCc1ccco1 + [H]; 400.6
- hydroxymethyl: O=C(OCCO)OCc1ccco1; O=C(O[CH]CO)OCc1ccco1 + [H]; 414.4
- H: COC(=O)OCc1ccco1; [CH2]OC(=O)OCc1ccco1 + [H]; 417.8
- bromo: O=C(OCBr)OCc1ccco1; O=C(O[CH]Br)OCc1ccco1 + [H]; 418.7

Deprotonation enthalpy:

substituent: molecule; product; deprotonation enthalpy (kJ/mol)
- trifluoromethyl: C=CCNS(=O)(=O)c1cccc(C(F)(F)F)c1; C=CC[N-]S(=O)(=O)c1cccc(C(F)(F)F)c1; 1403.3
- mercapto: C=CCNS(=O)(=O)c1cccc(S)c1; C=CC[N-]S(=O)(=O)c1cccc(S)c1; 1417.5
- ethynyl: C#Cc1cccc(S(=O)(=O)NCC=C)c1; C#Cc1cccc(S(=O)(=O)[N-]CC=C)c1; 1417.8
- acetamido: C=CCNS(=O)(=O)c1cccc(NC(C)=O)c1; C=CC[N-]S(=O)(=O)c1cccc(NC(C)=O)c1; 1418.2
- cyclopropyl: C=CCNS(=O)(=O)c1cccc(C2CC2)c1; C=CC[N-]S(=O)(=O)c1cccc(C2CC2)c1; 1430.3